A relaxed molecule: calculated positions (Å); atoms in the order of the SMILES, hydrogens last

CC(=O)c1cccc(OC(F)(F)F)c1

Bonds of each atom but hydrogen, with their lengths:
C1: C2 1.507, H15 1.085, H16 1.089, H17 1.089
C2: C1 1.507, O3 1.213, C4 1.497
O3: C2 1.213
C4: C2 1.497, C5 1.396, C14 1.393
C5: C4 1.396, C6 1.387, H18 1.079
C6: C5 1.387, C7 1.393, H19 1.080
C7: C6 1.393, C8 1.384, H20 1.079
C8: C7 1.384, O9 1.400, C14 1.386
O9: C8 1.400, C10 1.348
C10: O9 1.348, F11 1.333, F12 1.334, F13 1.318
F11: C10 1.333
F12: C10 1.334
F13: C10 1.318
C14: C4 1.393, C8 1.386, H21 1.080

atom x y z
C1 0.525 1.355 2.781
C2 0.877 1.883 1.414
O3 1.525 2.900 1.279
C4 0.406 1.123 0.213
C5 0.718 1.616 -1.055
C6 0.286 0.950 -2.192
C7 -0.461 -0.220 -2.080
C8 -0.753 -0.702 -0.816
O9 -1.556 -1.842 -0.687
C10 -0.901 -3.020 -0.657
F11 -0.037 -3.094 0.356
F12 -0.210 -3.247 -1.775
F13 -1.798 -3.976 -0.516
C14 -0.337 -0.049 0.333
H15 0.913 2.037 3.530
H16 -0.555 1.265 2.890
H17 0.956 0.366 2.928
H18 1.291 2.528 -1.124
H19 0.523 1.339 -3.171
H20 -0.815 -0.752 -2.949
H21 -0.601 -0.463 1.295